Distorted molecules, calculated positions (Å) and forces (meV/Å, ±9). Atoms in the order of the SMILES, hydrogens last

C=C/C=C\S[C@H](C=C)c1ccc(N)cc1:

Energy above the relaxed shape: 8419 meV

atom	x (Å)	y (Å)	z (Å)	Fx (meV/Å)	Fy (meV/Å)	Fz (meV/Å)
C1	2.068	-5.406	0.264	4507	-2716	-1895
C2	1.689	-4.235	0.024	-4947	9370	3761
C3	2.401	-2.910	-0.421	4377	-11075	-2209
C4	2.037	-1.720	-0.545	-348	5642	277
S5	0.786	-0.986	0.418	-780	-128	-636
C6	0.458	0.416	-0.709	661	5165	13422
C7	1.637	1.390	-0.541	-4214	-3464	-2830
C8	2.178	1.701	-1.674	7118	2238	-37
C9	-0.785	1.187	-0.093	271	-1146	2320
C10	-0.959	1.465	1.485	1905	-1614	-9699
C11	-2.050	2.049	1.863	-1828	-792	-3538
C12	-3.186	2.135	1.114	2308	387	-8084
N13	-4.327	2.751	1.308	-2648	2138	6908
C14	-2.996	1.943	-0.315	-2399	-1552	-1663
C15	-1.850	1.405	-0.945	125	-792	1033
H16	3.036	-5.600	-0.219	-180	-999	451
H17	1.581	-6.044	0.900	-985	-1638	965
H18	0.733	-3.934	0.808	2007	-534	-2617
H19	3.535	-3.392	-0.967	-3197	2028	1368
H20	2.718	-0.980	-0.994	-351	-399	103
H21	0.323	0.163	-1.563	-1787	-3186	-10299
H22	1.655	1.764	0.400	1154	1300	2471
H23	3.279	2.151	-1.444	-2537	49	-1043
H24	2.206	1.305	-2.678	-1061	-408	200
H25	-0.087	1.182	1.878	2706	-560	2817
H26	-2.105	2.193	2.776	-807	1845	8740
H27	-4.287	3.329	2.180	-294	-1148	-580
H28	-4.855	3.339	0.747	-254	350	-2421
H29	-3.985	1.977	-0.990	2208	233	1643
H30	-1.744	0.898	-1.956	-729	1408	1070

NC(=O)[C@H]1O[C@H]1CC(=O)O:

Energy above the relaxed shape: 2547 meV

atom	x (Å)	y (Å)	z (Å)	Fx (meV/Å)	Fy (meV/Å)	Fz (meV/Å)
N1	0.880	1.452	-1.722	-11	-41	-26
C2	1.614	0.360	-1.399	7	31	38
O3	2.154	-0.372	-2.203	3	-22	-28
C4	1.714	0.085	0.075	30	24	-38
O5	0.979	0.941	0.954	-28	-60	-48
C6	0.578	-0.429	0.843	143	18	135
C7	-0.754	-0.699	0.215	29	18	775
C8	-1.868	-0.601	1.224	64	-2	6956
O9	-1.691	-0.615	2.776	-1234	74	-9332
O10	-3.069	-0.523	0.622	1350	-94	1331
H11	0.581	2.074	-0.994	-2	31	25
H12	0.860	1.742	-2.682	-3	9	-1
H13	2.715	-0.173	0.396	-22	-7	-2
H14	0.799	-1.013	1.728	-60	12	-22
H15	-0.953	-0.022	-0.613	-98	59	42
H16	-0.771	-1.713	-0.191	-38	-59	34
H17	-3.727	-0.495	1.327	-131	10	161

FC(F)/C=C/C=C\C=C\Cl:

Energy above the relaxed shape: 7776 meV

atom	x (Å)	y (Å)	z (Å)	Fx (meV/Å)	Fy (meV/Å)	Fz (meV/Å)
F1	-3.289	0.441	1.990	-5564	-7319	9239
C2	-2.863	0.931	0.967	6845	307	-1654
F3	-3.780	1.588	0.472	-6257	3019	-5543
C4	-2.114	-0.180	0.188	-59	6136	750
C5	-0.791	0.208	0.092	-13489	-16854	-13209
C6	-0.129	-0.929	-0.592	4061	-1942	-4201
C7	1.313	-1.066	-0.874	-7361	4091	3663
C8	2.169	-0.078	-0.370	-2968	2602	4314
C9	3.426	-0.175	-0.530	5764	-2455	-4603
Cl10	4.613	0.806	0.114	832	933	727
H11	-2.428	1.683	1.553	4474	2246	-1277
H12	-2.768	-0.766	-0.441	718	-586	-63
H13	-0.263	0.614	0.567	12244	11705	12295
H14	-0.688	-1.721	-1.318	644	2106	2308
H15	1.588	-1.679	-1.593	1495	-3106	-2886
H16	1.886	0.770	0.517	245	-2502	-2656
H17	3.927	-0.879	-1.441	-1625	1618	2798

CC(=O)OCNC(=O)Cc1ccncc1:

Energy above the relaxed shape: 7899 meV

atom	x (Å)	y (Å)	z (Å)	Fx (meV/Å)	Fy (meV/Å)	Fz (meV/Å)
C1	1.879	1.299	1.971	619	-8739	-5756
C2	1.744	1.365	0.219	9339	-18247	15302
O3	1.336	2.254	-0.087	-10744	22508	-10829
O4	2.228	0.327	-0.363	1525	-2525	1376
C5	2.040	0.303	-1.741	6074	381	902
N6	0.795	0.253	-2.019	-8817	-359	-1764
C7	0.173	-0.955	-1.906	-4946	1116	-110
O8	0.595	-2.041	-2.040	2391	-2252	-117
C9	-1.479	-0.886	-1.626	2236	-1050	-4036
C10	-1.613	-0.727	-0.197	-600	1275	2389
C11	-1.965	0.540	0.309	-46	711	-4378
C12	-1.977	0.806	1.675	-4455	11822	-9995
N13	-1.701	0.045	2.467	3176	-14145	11850
C14	-1.492	-1.388	2.109	1118	2702	-3384
C15	-1.279	-1.777	0.781	-2804	6791	942
H16	1.082	0.591	2.281	434	432	-42
H17	1.790	2.136	2.415	-395	6108	2573
H18	2.825	0.760	2.058	-26	366	768
H19	2.586	-0.574	-2.043	65	-156	-555
H20	2.470	1.194	-2.062	1045	1374	-1243
H21	0.101	1.007	-1.798	1688	-631	-291
H22	-1.795	-1.868	-2.209	333	1857	1844
H23	-1.845	-0.033	-2.251	-62	-508	853
H24	-2.161	1.454	-0.447	256	-2340	1727
H25	-2.393	1.898	1.906	1269	-1919	91
H26	-1.291	-2.198	2.714	166	-518	2700
H27	-0.958	-2.606	0.343	1164	-4054	-816

C=C(C)C[C@H](F)OC(C)=O:

Energy above the relaxed shape: 2244 meV

atom	x (Å)	y (Å)	z (Å)	Fx (meV/Å)	Fy (meV/Å)	Fz (meV/Å)
C1	-0.887	-2.273	-0.452	71	-1449	-2841
C2	-1.140	-1.321	0.368	-925	3806	1045
C3	-0.961	-1.468	1.864	-3507	11013	-1982
C4	-1.626	0.047	-0.251	423	533	5454
C5	-0.611	1.221	0.049	-662	-2819	-1719
F6	-1.174	2.332	-0.418	-461	1453	53
O7	0.535	0.988	-0.828	-4379	-757	707
C8	1.614	1.530	-0.378	674	-1000	-255
C9	2.613	1.188	-1.349	6967	313	1761
O10	1.696	2.044	0.680	852	1534	1821
H11	-1.046	-2.145	-1.530	191	-186	516
H12	-0.567	-3.207	-0.102	452	-1269	259
H13	-1.937	-1.119	2.351	1146	-1029	-418
H14	-0.256	-0.647	2.229	-493	-1335	-388
H15	-0.678	-2.320	2.072	2647	-8269	2465
H16	-1.822	-0.024	-1.265	-342	-85	-1903
H17	-2.561	0.399	0.356	1315	-709	-1301
H18	-0.322	1.325	1.100	37	13	-536
H19	2.500	1.630	-2.286	-559	494	-1501
H20	2.850	0.091	-1.431	-724	1127	105
H21	3.682	1.686	-0.898	-2724	-1375	-1341

C[S@](=O)C[C@H](C(=O)O)c1ccc(Cl)cc1:

Energy above the relaxed shape: 3257 meV

atom	x (Å)	y (Å)	z (Å)	Fx (meV/Å)	Fy (meV/Å)	Fz (meV/Å)
C1	-2.876	2.241	1.148	410	3425	527
S2	-1.781	1.544	-0.002	3604	1818	-301
O3	-2.466	1.294	-1.280	-838	-965	147
C4	-1.347	0.058	0.903	-4271	-1505	726
C5	-0.703	-0.979	0.048	4394	2924	2076
C6	-0.559	-2.299	0.691	-167	4902	-7413
O7	-0.553	-2.470	1.789	0	-2224	10817
O8	-0.383	-3.151	-0.232	1032	-6326	-401
C9	0.725	-0.433	-0.433	-3889	-1575	-1284
C10	1.022	0.020	-1.683	-6430	497	-2823
C11	2.155	0.590	-2.030	4183	1201	-5146
C12	3.207	0.530	-1.168	1810	810	922
Cl13	4.805	1.202	-1.621	-1174	-503	343
C14	2.984	0.047	0.103	858	800	-1153
C15	1.739	-0.450	0.375	2492	-548	5008
H16	-3.124	3.295	0.719	368	-1836	702
H17	-2.468	2.408	2.183	-122	-467	-1151
H18	-3.738	1.673	1.149	-2017	-1165	286
H19	-0.800	0.215	1.827	-137	527	38
H20	-2.477	-0.320	1.143	2561	317	27
H21	-1.251	-1.097	-0.743	-3026	-618	-4779
H22	-0.231	-4.025	0.343	-363	2102	-2181
H23	0.127	0.148	-2.407	1574	-532	1008
H24	2.484	0.902	-3.163	-1505	-548	2912
H25	3.725	0.202	0.834	705	-382	819
H26	1.601	-0.801	1.388	-49	-129	277

COC(=O)[C@H]1CCC[C@@H](C(=O)OO)C1:

Energy above the relaxed shape: 2938 meV

atom	x (Å)	y (Å)	z (Å)	Fx (meV/Å)	Fy (meV/Å)	Fz (meV/Å)
C1	-2.751	-3.259	-1.579	1481	1177	4269
O2	-2.302	-1.840	-1.268	632	-3793	-126
C3	-1.065	-1.911	-0.650	-5586	10200	-2939
O4	-0.381	-2.752	-0.392	4386	-7255	1830
C5	-0.783	-0.401	-0.482	5181	486	-226
C6	-1.391	0.174	0.699	-5736	1596	-60
C7	-1.097	1.618	1.001	1148	1779	554
C8	0.423	1.816	1.184	-777	36	4294
C9	1.184	1.244	0.142	3574	-1118	-6025
C10	2.744	1.302	0.332	-2464	-1370	2336
O11	3.295	0.783	1.306	497	1006	-1399
O12	3.318	1.934	-0.646	990	550	-655
O13	4.764	1.990	-0.453	-419	-2003	3651
C14	0.853	-0.228	-0.228	-2494	-305	-67
H15	-1.975	-3.810	-2.070	-61	-31	-785
H16	-2.904	-3.733	-0.553	254	360	-1338
H17	-3.686	-3.087	-1.950	-2048	-139	-1798
H18	-0.949	0.248	-1.364	-484	-874	226
H19	-1.273	-0.359	1.581	582	-1449	1519
H20	-2.572	0.119	0.490	2130	94	661
H21	-1.381	2.261	0.179	-229	45	-519
H22	-1.599	2.110	1.887	257	-1230	-779
H23	0.778	1.235	2.096	-759	547	-539
H24	0.740	2.838	1.440	-420	-99	-450
H25	1.106	1.793	-0.854	-445	-240	1091
H26	4.748	1.448	0.570	111	1668	-3315
H27	1.091	-0.876	0.590	186	-349	670
H28	1.313	-0.686	-1.103	513	710	-81

CC#Cc1ccc(C2CC2)[nH]1:

Energy above the relaxed shape: 3869 meV

atom	x (Å)	y (Å)	z (Å)	Fx (meV/Å)	Fy (meV/Å)	Fz (meV/Å)
C1	-3.929	2.016	2.272	5447	-6049	12280
C2	-2.688	1.540	1.960	6987	-4125	-3435
C3	-1.660	0.908	1.550	-3963	2049	583
C4	-0.533	0.203	1.035	-358	-393	-734
C5	0.584	-0.109	1.794	361	319	-1111
C6	1.468	-0.699	0.934	2348	-2076	-5360
C7	0.925	-0.800	-0.478	-452	1541	6662
C8	1.340	-1.327	-1.709	-1553	-2230	-1586
C9	1.708	-0.390	-2.820	1962	402	2045
C10	2.758	-1.351	-2.012	-2081	5066	1827
N11	-0.325	-0.322	-0.331	-739	1876	3728
H12	-4.638	1.325	2.552	-1334	-2316	487
H13	-3.838	2.597	3.253	-7	-472	-897
H14	-4.354	2.567	1.777	-7100	10380	-10196
H15	0.934	0.212	2.756	-814	53	366
H16	2.510	-1.073	1.015	-901	467	726
H17	0.694	-2.211	-1.940	777	642	-354
H18	1.545	-0.721	-3.815	-199	40	-616
H19	1.755	0.716	-2.573	-78	-1683	-517
H20	3.300	-0.890	-1.186	369	-25	-727
H21	3.140	-2.115	-2.487	1975	-3616	-2388
H22	-0.978	-0.143	-1.046	-646	149	-782